Enthalpies of homolysis, calculated (isolated molecules, 298.15 K, machine-learned potential, ±0.03 eV):

FC(F)(F)Oc1ccc(C(F)(F)F)cc1:

bond  radicals formed                                      enthalpy of homolysis (eV)
C-F   fluorine atom ([F]) + F[C](F)Oc1ccc(C(F)(F)F)cc1     5.500
C-O   F[C](F)F + [O]c1ccc(C(F)(F)F)cc1                     3.592
C-O   [O]C(F)(F)F + FC(F)(F)c1cc[c]cc1                     4.766
C-C   FC(F)(F)Oc1cc[c]cc1 + F[C](F)F                       4.777
C-F   F[C](F)c1ccc(OC(F)(F)F)cc1 + fluorine atom ([F])     5.160
C-H   FC(F)(F)Oc1[c]cc(C(F)(F)F)cc1 + hydrogen atom ([H])  4.968
C-H   FC(F)(F)Oc1c[c]c(C(F)(F)F)cc1 + hydrogen atom ([H])  4.969

COc1cccc(S(=O)(=O)NCC#N)c1:

bond  radicals formed                                       enthalpy of homolysis (eV)
C-O   methyl radical ([CH3]) + N#CCNS(=O)(=O)c1cccc([O])c1  2.953
C-O   methoxy radical (C[O]) + N#CCNS(=O)(=O)c1c[c]ccc1     4.467
C-S   COc1c[c]ccc1 + N#CCN[S](=O)=O                         3.774
N-S   COc1cccc([S](=O)=O)c1 + N#CC[NH]                      3.201
C-N   COc1cccc(S([NH])(=O)=O)c1 + [CH2]C#N                  3.407
C-C   [CH2]NS(=O)(=O)c1cccc(OC)c1 + [C]#N                   4.846
C-H   [CH2]Oc1cccc(S(=O)(=O)NCC#N)c1 + hydrogen atom ([H])  4.271
C-H   COc1[c]ccc(S(=O)(=O)NCC#N)c1 + hydrogen atom ([H])    4.917
C-H   COc1c[c]cc(S(=O)(=O)NCC#N)c1 + hydrogen atom ([H])    4.915
C-H   COc1cc[c]c(S(=O)(=O)NCC#N)c1 + hydrogen atom ([H])    5.011
N-H   COc1cccc(S(=O)(=O)[N]CC#N)c1 + hydrogen atom ([H])    4.461
C-H   COc1cccc(S(=O)(=O)N[CH]C#N)c1 + hydrogen atom ([H])   3.759
C-H   COc1[c]c(S(=O)(=O)NCC#N)ccc1 + hydrogen atom ([H])    4.953

CC(C)(C)C1CCCC1=O:

bond  radicals formed                               enthalpy of homolysis (eV)
C-C   methyl radical ([CH3]) + C[C](C)C1CCCC1=O     3.731
C-C   tert-butyl radical (C[C](C)C) + O=C1[CH]CCC1  3.360
C-H   [CH2]C(C)(C)C1CCCC1=O + hydrogen atom ([H])   4.441
C-H   CC(C)(C)[C]1CCCC1=O + hydrogen atom ([H])     3.819
C-H   CC(C)(C)C1[CH]CCC1=O + hydrogen atom ([H])    4.253
C-H   CC(C)(C)C1C[CH]CC1=O + hydrogen atom ([H])    4.278
C-H   CC(C)(C)C1CC[CH]C1=O + hydrogen atom ([H])    3.969